## Electron affinities of radicals (computed, gas phase, 298.15 K, machine-learned potential, ±0.6 kcal/mol)

radical: anion | electron affinity (kcal/mol)
- CC1CC[C](C(=O)O)C(C(C)(C)C)C1: CC1CC[C-](C(=O)O)C(C(C)(C)C)C1 | 36.8
- CC1CCC(C([O])=O)C(C(C)(C)C)C1: CC1CCC(C(=O)[O-])C(C(C)(C)C)C1 | 80.5
- Cc1cccc(Cl)c1C([O])=O: Cc1cccc(Cl)c1C(=O)[O-] | 87.5
- COc1nc(OC(C)(C[N]C(C)=O)n2cnnn2)no1: COc1nc(OC(C)(C[N-]C(C)=O)n2cnnn2)no1 | 85.9
- [CH2]C(=O)NCC(C)(Oc1noc(OC)n1)n1cnnn1: [CH2-]C(=O)NCC(C)(Oc1noc(OC)n1)n1cnnn1 | 55.8
- COC[CH]C(=O)O: COC[CH-]C(=O)O | 47.6
- COCCC([O])=O: COCCC(=O)[O-] | 79.9
- [O]c1nc(C2CC2)co1: [O-]c1nc(C2CC2)co1 | 53.4
- CC([CH]C#N)CF: CC([CH-]C#N)CF | 40.0
- CCc1ccc2ccc([N]C(C)=O)cc2n1: CCc1ccc2ccc([N-]C(C)=O)cc2n1 | 65.2
- [CH2]C(=O)Nc1ccc2ccc(CC)nc2c1: [CH2-]C(=O)Nc1ccc2ccc(CC)nc2c1 | 49.2